Computed conformers of CC(C)(C)C[C@]1(C#CN2CCCSC2)CCCC[C@@H]1F (isolated molecules, atoms numbered as in the SMILES, hydrogens last, ±0.4 kJ/mol)

conformer: shape, ΔE (kJ/mol)
1: C1-C2-C5-C6 49°; C2-C5-C6-C7 -69°; C5 on C6 equatorial; C7 on C6 axial; F20 on C19 axial, 0.0
2: C1-C2-C5-C6 -165°; C2-C5-C6-C7 72°; C5 on C6 equatorial; C7 on C6 axial; F20 on C19 axial, 0.0
3: C1-C2-C5-C6 167°; C2-C5-C6-C7 -68°; C5 on C6 equatorial; C7 on C6 axial; F20 on C19 axial, 3.9
4: C1-C2-C5-C6 -81°; C2-C5-C6-C7 41°; C5 on C6 equatorial; C7 on C6 axial; F20 on C19 axial, 5.8
5: C1-C2-C5-C6 53°; C2-C5-C6-C7 -62°, 11.6